## Conformers of CS(=O)(=O)C(F)(F)[C@H]1CCC[C@@H](OCc2cnccn2)[C@H]1C(F)F (computed, gas phase, atoms numbered as in the SMILES, hydrogens last, from a machine-learned potential, ±0.1 kcal/mol)

{"conformer": "1", "shape": "C1-S2-C5-F6 52°; S2-C5-C8-C9 81°; C11-C12-O13-C14 -70°; C12-O13-C14-C15 -174°; O13-C14-C15-C16 3°; C5 on C8 axial; O13 on C12 axial; C22 on C21 equatorial", "energy_above_the_lowest_kcal_per_mol": 0.00}
{"conformer": "2", "shape": "C1-S2-C5-F6 55°; S2-C5-C8-C9 81°; C11-C12-O13-C14 -160°; C12-O13-C14-C15 -174°; O13-C14-C15-C16 19°; C5 on C8 equatorial; O13 on C12 equatorial; C22 on C21 axial", "energy_above_the_lowest_kcal_per_mol": 1.59}
{"conformer": "3", "shape": "C1-S2-C5-F6 -158°; S2-C5-C8-C9 86°; C11-C12-O13-C14 -69°; C12-O13-C14-C15 -173°; O13-C14-C15-C16 -2°; C5 on C8 axial; O13 on C12 axial; C22 on C21 equatorial", "energy_above_the_lowest_kcal_per_mol": 1.77}
{"conformer": "4", "shape": "C1-S2-C5-F6 57°; S2-C5-C8-C9 165°; C11-C12-O13-C14 -165°; C12-O13-C14-C15 172°; O13-C14-C15-C16 0°; C5 on C8 equatorial; O13 on C12 equatorial; C22 on C21 axial", "energy_above_the_lowest_kcal_per_mol": 2.25}
{"conformer": "5", "shape": "C1-S2-C5-F6 48°; S2-C5-C8-C9 69°; C11-C12-O13-C14 -54°; C12-O13-C14-C15 89°; O13-C14-C15-C16 -146°; C5 on C8 equatorial; O13 on C12 equatorial; C22 on C21 axial", "energy_above_the_lowest_kcal_per_mol": 3.34}